# Computed tautomeric equilibria (gas phase, 298.15 K, ±0.03 eV)

tautomer A: tautomer B | ΔH (A to B) (eV) | ΔG (A to B) (eV)
C#CCCC(=O)Cc1ccc(C#N)cc1: C#CCCC(O)=Cc1ccc(C#N)cc1 | 0.315 | 0.344
C#CCCC(=O)Cc1ccc(C#N)cc1: C#CCC=C(O)Cc1ccc(C#N)cc1 | 0.412 | 0.439